Distorted molecules: calculated forces (eV/Å, ±0.009) and positions (Å); atoms in the order of the SMILES, hydrogens last

O=C(CCl)CC(=O)CCO:

Energy above the relaxed shape: 0.44 eV

O1: force (1.88, -1.24, -2.14); at (1.52, -2.45, -1.78)
C2: force (-1.07, 0.82, 2.53); at (0.76, -2.01, -1.00)
C3: force (0.35, 2.80, 0.35); at (0.70, -2.68, 0.39)
Cl4: force (-0.08, -0.13, 0.07); at (-0.87, -2.42, 1.19)
C5: force (0.00, 0.89, -0.51); at (-0.06, -0.78, -1.29)
C6: force (2.39, -1.82, 2.41); at (0.17, 0.36, -0.31)
O7: force (-2.51, 0.69, -2.01); at (1.17, 0.30, 0.46)
C8: force (2.58, 2.43, 0.37); at (-0.90, 1.40, -0.24)
C9: force (-0.86, -0.99, -0.89); at (-0.46, 2.61, 0.70)
O10: force (-0.17, 0.38, 0.27); at (-0.37, 2.17, 2.02)
H11: force (0.28, -1.51, -0.04); at (0.88, -3.70, 0.28)
H12: force (-0.87, -0.80, -0.82); at (1.47, -2.16, 1.03)
H13: force (-0.29, -0.43, 0.52); at (0.23, -0.40, -2.30)
H14: force (-0.16, 0.15, -0.12); at (-1.11, -1.06, -1.29)
H15: force (-0.47, 0.23, -0.54); at (-1.02, 1.75, -1.24)
H16: force (-1.60, -0.81, 0.54); at (-1.77, 0.97, 0.13)
H17: force (0.18, -0.03, -0.04); at (0.48, 3.02, 0.33)
H18: force (0.19, -0.40, 0.08); at (-1.21, 3.41, 0.65)
H19: force (0.23, -0.23, -0.02); at (0.39, 1.59, 2.07)

C=C(C)CSC[C@H]1CO1:

Energy above the relaxed shape: 0.31 eV

C1: force (-0.17, 0.71, -0.26); at (-0.88, -0.02, -1.75)
C2: force (-0.86, 0.03, -0.98); at (0.35, 0.49, -1.56)
C3: force (-2.38, 0.18, 0.47); at (0.85, 1.75, -2.25)
C4: force (1.96, 0.48, -0.44); at (1.31, -0.23, -0.71)
S5: force (0.50, -0.11, -0.04); at (1.62, 0.64, 0.86)
C6: force (-0.53, 1.43, 0.42); at (0.05, 0.37, 1.65)
C7: force (1.86, -0.18, 0.39); at (-0.23, -1.00, 2.12)
C8: force (-3.21, -0.35, -0.45); at (-1.53, -1.53, 2.18)
O9: force (0.10, 0.23, 0.82); at (-0.66, -1.95, 1.10)
H10: force (0.01, 0.48, -0.22); at (-1.16, -0.96, -1.26)
H11: force (0.68, -0.70, 0.54); at (-1.63, 0.53, -2.37)
H12: force (0.74, -0.45, 0.29); at (-0.01, 2.24, -2.79)
H13: force (0.37, 0.40, 0.45); at (1.19, 2.45, -1.53)
H14: force (0.88, -0.37, -0.76); at (1.63, 1.56, -2.94)
H15: force (-0.32, -0.74, 0.24); at (1.03, -1.23, -0.52)
H16: force (-0.85, 0.02, 0.50); at (2.32, -0.25, -1.20)
H17: force (0.10, -0.59, -0.47); at (0.00, 1.09, 2.50)
H18: force (-0.29, 0.10, -0.23); at (-0.73, 0.68, 0.96)
H19: force (-0.10, -0.23, -0.35); at (0.51, -1.36, 2.83)
H20: force (1.05, -0.32, 0.17); at (-2.42, -0.95, 1.85)
H21: force (0.46, -0.02, -0.11); at (-1.82, -2.29, 2.90)

COc1ccc(COC(=N)CBr)cc1:

Energy above the relaxed shape: 0.56 eV

C1: force (0.00, -0.02, 0.01); at (0.85, 1.12, -4.26)
O2: force (-0.01, 0.00, 0.04); at (1.64, 1.32, -3.10)
C3: force (0.00, 0.01, -0.04); at (1.03, 1.16, -1.90)
C4: force (0.00, -0.01, 0.03); at (1.82, 1.38, -0.78)
C5: force (0.00, 0.00, -0.02); at (1.29, 1.25, 0.49)
C6: force (0.04, 0.00, 0.01); at (-0.05, 0.89, 0.67)
C7: force (-0.03, 0.10, -0.07); at (-0.61, 0.73, 2.05)
O8: force (-0.69, -0.22, -0.43); at (-0.22, -0.53, 2.65)
C9: force (-2.21, -1.26, -1.24); at (-0.97, -1.60, 2.33)
N10: force (5.55, 8.57, 2.03); at (-2.06, -1.64, 1.61)
C11: force (0.11, 0.08, 0.11); at (-0.33, -2.79, 2.99)
Br12: force (0.04, -0.03, 0.03); at (-1.30, -4.44, 2.70)
C13: force (-0.02, -0.01, 0.02); at (-0.83, 0.66, -0.46)
C14: force (-0.02, -0.02, -0.02); at (-0.31, 0.80, -1.74)
H15: force (-0.01, 0.01, 0.00); at (0.01, 1.82, -4.29)
H16: force (0.01, 0.00, -0.02); at (1.50, 1.31, -5.10)
H17: force (0.00, 0.00, 0.00); at (0.47, 0.10, -4.30)
H18: force (0.01, 0.01, 0.00); at (2.86, 1.67, -0.92)
H19: force (0.00, 0.00, 0.00); at (1.91, 1.43, 1.35)
H20: force (-0.02, 0.00, -0.01); at (-0.20, 1.48, 2.72)
H21: force (-0.02, -0.03, 0.00); at (-1.70, 0.80, 2.05)
H22: force (-2.81, -7.14, -0.46); at (-2.43, -2.45, 1.52)
H23: force (0.04, -0.03, 0.01); at (0.67, -2.94, 2.59)
H24: force (0.02, -0.03, 0.00); at (-0.27, -2.64, 4.06)
H25: force (-0.01, -0.01, 0.00); at (-1.87, 0.36, -0.33)
H26: force (0.01, 0.01, 0.02); at (-0.95, 0.62, -2.60)

COC/C=C/OCF:

Energy above the relaxed shape: 2.01 eV

C1: force (-8.32, 4.34, -0.31); at (-1.23, 1.73, -0.91)
O2: force (1.92, -1.45, -0.16); at (-1.68, 0.61, -1.51)
C3: force (0.25, -1.81, -0.76); at (-0.47, -0.12, -1.58)
C4: force (0.05, -0.10, 0.00); at (0.03, -0.54, -0.23)
C5: force (-0.01, -0.04, -0.02); at (1.22, -0.15, 0.21)
O6: force (-0.01, -0.01, -0.02); at (1.83, -0.49, 1.39)
C7: force (0.00, -0.01, 0.01); at (1.24, -1.50, 2.12)
F8: force (0.00, 0.00, -0.01); at (0.09, -1.06, 2.74)
H9: force (1.07, -0.57, 2.10); at (-1.20, 1.80, 0.12)
H10: force (3.09, -0.94, 0.40); at (-2.49, 2.37, -0.96)
H11: force (1.88, 0.75, -1.19); at (-0.79, 2.47, -1.48)
H12: force (-0.07, -0.05, -0.02); at (0.30, 0.48, -2.09)
H13: force (0.16, -0.15, -0.02); at (-0.69, -0.99, -2.20)
H14: force (-0.01, 0.00, 0.00); at (-0.63, -1.15, 0.37)
H15: force (0.00, 0.02, 0.00); at (1.86, 0.51, -0.36)
H16: force (0.01, 0.01, 0.01); at (0.96, -2.34, 1.48)
H17: force (0.00, 0.01, -0.01); at (1.94, -1.78, 2.90)

O=C(CCO)O/N=C\Cc1ccccc1:

Energy above the relaxed shape: 0.70 eV

O1: force (-0.97, -1.52, 0.10); at (-0.04, -2.81, -1.34)
C2: force (-1.57, 3.13, -0.53); at (0.77, -1.96, -1.26)
C3: force (2.50, -1.51, 2.34); at (2.20, -2.07, -1.34)
C4: force (-0.70, 2.82, 0.87); at (2.61, -3.60, -1.43)
O5: force (-1.27, -1.34, -1.57); at (2.16, -4.12, -2.60)
O6: force (0.93, -1.86, 0.10); at (0.20, -0.63, -1.19)
N7: force (-0.07, -0.64, -0.04); at (1.20, 0.35, -1.02)
C8: force (0.01, 2.50, -0.17); at (0.64, 1.47, -0.90)
C9: force (1.08, -1.95, 1.48); at (-0.86, 1.82, -0.93)
C10: force (0.29, 0.60, -2.74); at (-1.32, 1.83, 0.56)
C11: force (0.09, 1.36, 1.09); at (-1.39, 3.02, 1.22)
C12: force (0.06, 0.70, 0.49); at (-1.80, 3.04, 2.56)
C13: force (-0.26, -1.48, -1.27); at (-2.19, 1.89, 3.22)
C14: force (0.96, 2.81, 0.69); at (-2.20, 0.65, 2.46)
C15: force (-0.84, -1.68, 0.48); at (-1.72, 0.66, 1.16)
H16: force (-0.46, -0.28, -1.23); at (2.64, -1.65, -0.37)
H17: force (0.13, 0.58, -0.57); at (2.63, -1.54, -2.15)
H18: force (-0.24, -0.65, 0.28); at (2.24, -4.06, -0.52)
H19: force (0.99, -0.11, 0.05); at (3.67, -3.65, -1.44)
H20: force (0.75, 0.09, 0.14); at (1.18, -4.17, -2.58)
H21: force (-0.78, -0.84, 0.00); at (1.37, 2.31, -0.79)
H22: force (-0.16, 1.26, -0.22); at (-1.00, 2.73, -1.43)
H23: force (-0.13, -0.05, 0.15); at (-1.37, 1.05, -1.50)
H24: force (-0.15, -0.57, 0.12); at (-1.09, 3.96, 0.75)
H25: force (-0.03, -0.48, -0.36); at (-1.80, 3.99, 3.11)
H26: force (0.13, 0.08, -0.14); at (-2.55, 1.89, 4.24)
H27: force (-0.49, -1.21, 0.42); at (-2.48, -0.23, 2.95)
H28: force (0.18, 0.24, 0.04); at (-1.73, -0.27, 0.60)

C[S@](=O)C[C@H](O)[C@@H](O)C(F)F:

Energy above the relaxed shape: 7.61 eV

C1: force (0.23, -12.84, -4.71); at (2.72, 0.27, 2.07)
S2: force (-2.06, 3.95, 3.15); at (2.02, -0.20, 0.25)
O3: force (0.48, -2.37, -0.15); at (1.75, 1.25, -0.30)
C4: force (2.40, 1.03, -10.29); at (0.23, -0.56, 1.17)
C5: force (-5.32, -1.21, 0.26); at (-0.65, -0.77, -0.02)
O6: force (-5.30, -8.20, 15.58); at (-0.41, -1.84, -0.90)
C7: force (4.60, 2.29, 3.03); at (-1.04, 0.44, -0.94)
O8: force (1.05, 0.52, 3.80); at (-0.22, 0.57, -2.16)
C9: force (-7.75, 2.61, -1.87); at (-2.37, 0.47, -1.33)
F10: force (0.26, -1.45, -0.34); at (-2.79, -0.59, -2.00)
F11: force (2.83, 0.13, -1.66); at (-3.41, 0.54, -0.22)
H12: force (-1.72, 3.15, 0.49); at (2.90, -0.96, 2.36)
H13: force (7.54, 2.37, -1.52); at (3.63, 0.26, 1.82)
H14: force (-5.75, 6.29, 4.16); at (2.13, 0.88, 2.41)
H15: force (1.48, -7.36, 4.04); at (0.44, -1.33, 1.65)
H16: force (-1.56, 5.67, 3.75); at (-0.02, 0.14, 1.76)
H17: force (1.94, 1.12, -0.38); at (-1.70, -1.12, 0.42)
H18: force (6.95, 7.94, -15.79); at (-0.13, -1.48, -1.53)
H19: force (-0.66, -1.69, -1.46); at (-0.84, 1.40, -0.26)
H20: force (-0.82, -0.62, -2.17); at (0.57, 0.95, -1.59)
H21: force (1.17, -1.32, 2.08); at (-2.69, 1.35, -2.07)